Computed conformers (gas phase, atoms numbered as in the SMILES, hydrogens last, from a machine-learned potential, ±0.1 kcal/mol)

**OC/C(=C\c1ccc(F)cc1)C1CC1**

{"conformer": "1", "shape": "H15-O1-C2-C3 -55°; O1-C2-C3-C4 -99°; C3-C4-C5-C6 38°; C2-C3-C12-C13 -87°", "delta_e_kcal_per_mol": 0.00}
{"conformer": "2", "shape": "H15-O1-C2-C3 -167°; O1-C2-C3-C4 -96°; C3-C4-C5-C6 -145°; C2-C3-C12-C13 -81°", "delta_e_kcal_per_mol": 0.95}
{"conformer": "3", "shape": "H15-O1-C2-C3 -60°; O1-C2-C3-C4 -92°; C3-C4-C5-C6 -144°; C2-C3-C12-C13 152°", "delta_e_kcal_per_mol": 1.03}
{"conformer": "4", "shape": "H15-O1-C2-C3 51°; O1-C2-C3-C4 -144°; C3-C4-C5-C6 -41°; C2-C3-C12-C13 -98°", "delta_e_kcal_per_mol": 1.73}
{"conformer": "5", "shape": "H15-O1-C2-C3 49°; O1-C2-C3-C4 3°; C3-C4-C5-C6 -133°; C2-C3-C12-C13 80°", "delta_e_kcal_per_mol": 3.81}

**OC/C(=C/c1cccs1)C1CC1**

{"conformer": "1", "shape": "H13-O1-C2-C3 60°; O1-C2-C3-C4 -115°; C3-C4-C5-C6 -24°; C2-C3-C10-C11 -72°", "delta_e_kcal_per_mol": 0.00}
{"conformer": "2", "shape": "H13-O1-C2-C3 -60°; O1-C2-C3-C4 115°; C3-C4-C5-C6 27°; C2-C3-C10-C11 -133°", "delta_e_kcal_per_mol": 1.17}
{"conformer": "3", "shape": "H13-O1-C2-C3 63°; O1-C2-C3-C4 127°; C3-C4-C5-C6 23°; C2-C3-C10-C11 -50°", "delta_e_kcal_per_mol": 1.54}
{"conformer": "4", "shape": "H13-O1-C2-C3 -178°; O1-C2-C3-C4 3°; C3-C4-C5-C6 30°; C2-C3-C10-C11 -133°", "delta_e_kcal_per_mol": 1.82}
{"conformer": "5", "shape": "H13-O1-C2-C3 165°; O1-C2-C3-C4 119°; C3-C4-C5-C6 30°; C2-C3-C10-C11 -62°", "delta_e_kcal_per_mol": 2.21}

**OC/C(=C/c1ccncc1)C1CC1**

{"conformer": "1", "shape": "H14-O1-C2-C3 61°; O1-C2-C3-C4 -117°; C3-C4-C5-C6 -37°; C2-C3-C11-C12 67°", "delta_e_kcal_per_mol": 0.00}
{"conformer": "2", "shape": "H14-O1-C2-C3 -179°; O1-C2-C3-C4 4°; C3-C4-C5-C6 -146°; C2-C3-C11-C12 -64°", "delta_e_kcal_per_mol": 0.23}
{"conformer": "3", "shape": "H14-O1-C2-C3 169°; O1-C2-C3-C4 121°; C3-C4-C5-C6 -144°; C2-C3-C11-C12 -136°", "delta_e_kcal_per_mol": 0.87}
{"conformer": "4", "shape": "H14-O1-C2-C3 62°; O1-C2-C3-C4 -103°; C3-C4-C5-C6 -148°; C2-C3-C11-C12 -131°", "delta_e_kcal_per_mol": 0.88}